Calculated isomers (gas phase, 298.15 K)

C12H19N5O (±1.2 kJ/mol)

isomer	ΔH relative to the lowest isomer listed (kJ/mol)
O=C(N[C@@H]1CN[C@H]2NCCC[C@@H]2C1)n1cccn1	0
O=C(N[C@@H]1CN[C@@H]2NCCC[C@H]2C1)n1cccn1	13
O=C(N[C@@H]1CN[C@@H]2NCCC[C@@H]2C1)n1cccn1	17
O=C(N[C@@H]1CN[C@H]2NCCC[C@H]2C1)n1cccn1	19

C15H10ClF3OS (±1.3 kJ/mol)

isomer	ΔH relative to the lowest isomer listed (kJ/mol)
FC(F)(F)Oc1ccc(S)cc1/C=C/c1ccc(Cl)cc1	0
FC(F)(F)Oc1ccc(S)cc1/C=C\c1ccc(Cl)cc1	8

C10H12N4O3 (±3 kJ/mol)

isomer	ΔH relative to the lowest isomer listed (kJ/mol)
COC(=O)N(C(=O)[C@@H]1C[C@@H]1N)c1cncnc1	0
O=C(OC/C=N/c1cnccn1)N1CCOC1	28
NCc1cc2ncncc2c([C@@H](O)NO)c1O	55
N[C@@H](C(=O)CC(=O)Oc1nccnn1)C1CC1	136
O=C(N[C@@H]1C[C@H]([N+](=O)[O-])CN1)c1cccnc1	150
C#CN(C(C)=O)c1c([N+](=O)[O-])n[nH]c1C(C)C	408

C11H11ClFN2O2P (±1.2 kJ/mol)

isomer	ΔH relative to the lowest isomer listed (kJ/mol)
C#Cc1cc([P@@](CCl)[C@H](C)F)nnc1OC(C)=O	0
C#Cc1cc([P@@](CCl)[C@@H](C)F)nnc1OC(C)=O	2